## Cross cut from table salt, Na20Cl20, computed

Root-mean-square spreads of the atoms along three axes (Å): as cut 3.8 × 3.4 × 3.2, relaxed 3.4 × 3.0 × 2.1

Energy released: 12.8 eV, ±2%

---

## Dog cut from diamond, C41H50, heated, 1.5 ps at each temperature

| temperature (K) | bonds left from before heating | pieces | outcome |
| --- | --- | --- | --- |
| 300 | 100% | 1 | holds its shape |
| 700 | 100% | 1 | holds its shape |
| 1100 | 100% | 1 | holds its shape |
| 1600 | 100% | 1 | holds its shape |
| 2200 | 100% | 1 | holds its shape |

---

## Table cut from potassium bromide, K17Br17

Root-mean-square spreads of the atoms along three axes (Å): as cut 4.9 × 4.3 × 2.6, relaxed 3.7 × 3.1 × 2.3

Energy released: 9.4 eV, ±2%